**Bond strengths, computed (gas phase, 298.15 K, some bonds left out, from a machine-learned potential, ±0.5 kcal/mol)**

CC(C)N1CCOC([N+](=O)[O-])C1

{"bond": "C-N", "radicals_formed": "CC(C)N1C[CH]OCC1 + O=[N+][O-]", "bond_dissociation_enthalpy_kcal_per_mol": 61.2}
{"bond": "C-N", "radicals_formed": "isopropyl radical, C[CH]C + O=[N+]([O-])C1C[N]CCO1", "bond_dissociation_enthalpy_kcal_per_mol": 80.9}
{"bond": "C-C", "radicals_formed": "methyl radical, [CH3] + C[CH]N1CCOC([N+](=O)[O-])C1", "bond_dissociation_enthalpy_kcal_per_mol": 82.3}
{"bond": "C-H", "radicals_formed": "C[C](C)N1CCOC([N+](=O)[O-])C1 + hydrogen atom, [H]", "bond_dissociation_enthalpy_kcal_per_mol": 94.7}
{"bond": "C-H", "radicals_formed": "CC(C)N1[CH]COC([N+](=O)[O-])C1 + hydrogen atom, [H]", "bond_dissociation_enthalpy_kcal_per_mol": 95.8}
{"bond": "C-H", "radicals_formed": "CC(C)N1C[CH]OC([N+](=O)[O-])C1 + hydrogen atom, [H]", "bond_dissociation_enthalpy_kcal_per_mol": 99.0}
{"bond": "C-H", "radicals_formed": "[CH2]C(C)N1CCOC([N+](=O)[O-])C1 + hydrogen atom, [H]", "bond_dissociation_enthalpy_kcal_per_mol": 102.0}

CC(C)N1CCOCC1

{"bond": "C-N", "radicals_formed": "isopropyl radical, C[CH]C + C1COCC[N]1", "bond_dissociation_enthalpy_kcal_per_mol": 78.2}
{"bond": "C-C", "radicals_formed": "methyl radical, [CH3] + C[CH]N1CCOCC1", "bond_dissociation_enthalpy_kcal_per_mol": 81.2}
{"bond": "C-H", "radicals_formed": "C[C](C)N1CCOCC1 + hydrogen atom, [H]", "bond_dissociation_enthalpy_kcal_per_mol": 92.0}
{"bond": "C-H", "radicals_formed": "CC(C)N1[CH]COCC1 + hydrogen atom, [H]", "bond_dissociation_enthalpy_kcal_per_mol": 92.0}
{"bond": "C-H", "radicals_formed": "CC(C)N1C[CH]OCC1 + hydrogen atom, [H]", "bond_dissociation_enthalpy_kcal_per_mol": 96.8}
{"bond": "C-H", "radicals_formed": "[CH2]C(C)N1CCOCC1 + hydrogen atom, [H]", "bond_dissociation_enthalpy_kcal_per_mol": 101.1}

CC1CN(Br)CCO1

{"bond": "Br-N", "radicals_formed": "CC1C[N]CCO1 + bromine atom, [Br]", "bond_dissociation_enthalpy_kcal_per_mol": 48.1}
{"bond": "C-C", "radicals_formed": "methyl radical, [CH3] + BrN1C[CH]OCC1", "bond_dissociation_enthalpy_kcal_per_mol": 90.0}
{"bond": "C-H", "radicals_formed": "C[C]1CN(Br)CCO1 + hydrogen atom, [H]", "bond_dissociation_enthalpy_kcal_per_mol": 96.1}
{"bond": "C-H", "radicals_formed": "CC1CN(Br)C[CH]O1 + hydrogen atom, [H]", "bond_dissociation_enthalpy_kcal_per_mol": 97.2}
{"bond": "C-H", "radicals_formed": "[CH2]C1CN(Br)CCO1 + hydrogen atom, [H]", "bond_dissociation_enthalpy_kcal_per_mol": 103.0}